Geometry (computed, isolated molecules, Å, at the energy minimum):

CO[C@H]1NCO[C@@H](C)[C@@H]1C(=O)c1nnon1, C8H12N4O4

28
C8H12N4O4
C -1.4967 -0.0902 -0.2902
H 0.5718 -1.7612 -2.4948
C -2.2809 -1.2994 0.0882
H 0.6861 -0.4542 -3.6807
C 0.5473 0.7458 0.7886
H 0.1681 1.7567 0.5866
N -3.9925 -2.4714 0.5500
H -0.3506 2.1212 2.8618
O 2.0087 0.2334 -1.5570
H -0.8561 -0.7845 -2.8845
C 0.2432 1.2275 3.0665
C 0.0040 -0.1983 -0.2851
N 1.9946 0.8090 0.7617
O -2.0787 0.9311 -0.5750
H 2.3589 -0.0994 1.0303
H 1.2889 1.5073 3.1852
H -0.1176 0.7531 3.9732
N -3.6558 -1.3099 0.2476
H 3.5396 1.1122 -0.5924
N -1.7728 -2.4790 0.2948
H 0.2283 1.2138 -1.8867
O -2.8185 -3.2647 0.5905
C 2.4554 1.1405 -0.5606
C 0.5950 0.2076 -1.6463
C 0.2247 -0.7597 -2.7446
H 2.1034 2.1484 -0.8038
O 0.0835 0.2790 2.0203
H 0.3187 -1.2144 -0.0435

Rotational constants (GHz): 0.830, 0.382, 0.309

CO[C@H]1NCO[C@H]2SCS[C@H]2[C@H]1OC(F)(F)F, C8H12F3NO3S2

29
C8H12F3NO3S2
S -2.1373 2.1919 0.2410
H -2.3524 3.4874 2.2258
H -1.0239 0.0985 -1.6715
H -0.4498 -1.8458 0.0252
C -1.4816 0.4960 0.3831
S -1.8290 1.2841 2.9741
H 0.6744 -1.6384 2.1317
H 2.0264 -0.3409 -0.0962
F 1.2791 0.9734 -2.9141
H -0.6393 3.0878 1.9185
C 1.0367 -3.0009 -1.7380
C 0.6670 1.7845 -2.0479
C 1.1895 -0.7830 1.6841
N 1.4333 -1.0584 0.3026
H -2.3306 -0.1707 0.2219
O 0.5337 -1.6756 -1.7698
H 1.9788 -3.0536 -1.1961
C 0.2394 -1.1682 -0.5019
H -1.2264 -0.8068 2.0975
F -0.4795 2.1576 -2.6189
C -0.4776 0.1749 -0.7332
H 1.1837 -3.2980 -2.7714
O 0.4282 0.3961 1.9482
O 0.4996 1.2187 -0.8414
C -1.6605 2.7155 1.8988
F 1.4243 2.8568 -1.8862
H 2.1410 -0.6279 2.1829
H 0.3142 -3.6736 -1.2664
C -0.9614 0.2185 1.8176

Rotational constants (GHz): 0.516, 0.343, 0.248